Computed isomers (gas phase, 298.15 K, machine-learned potential, ±0.01 eV)

C16H19N4O2P:

isomer: enthalpy above the lowest of these (eV)
- C[C@@H]1N[C@@H]1Oc1c(P(C)C)coc1Cn1nnc2ccccc21: 0.000
- C[C@@H]1N[C@H]1Oc1c(P(C)C)coc1Cn1nnc2ccccc21: 0.006

C11H18FN3OS:

- CN1NC[C@@]2(C(=O)NC3CCC3)SC[C@H](F)[C@@H]12: 0.000
- CN1NC[C@@]2(C(=O)NC3CCC3)SC[C@@H](F)[C@@H]12: 0.177
- CN1NC[C@@]2(C(=O)NC3CCC3)SC[C@@H](F)[C@H]12: 0.710
- CN1NC[C@@]2(C(=O)NC3CCC3)SC[C@H](F)[C@H]12: 0.729

C11H21ClFN:

- CC(C)[C@@]1(Cl)CNC[C@]1(F)C(C)(C)C: 0.000
- CC(C)[C@@]1(Cl)CNC[C@@]1(F)C(C)(C)C: 0.056

C4H6N2OS:

- NC(=O)/C=C/C=N/S: 0.000
- NC(=O)/C=C\C=N\S: 0.039
- NC(=O)/C=C/C=N\S: 0.057
- NC(=O)/C=C\C=N/S: 0.146

C8H14OS:

- CS[C@@H](C=O)/C=C/C(C)C: 0.000
- CS[C@@H](C=O)/C=C\C(C)C: 0.019

C10H20:

- CC[C@@H]1CC[C@H](C(C)C)C1: 0.000
- CC[C@@H]1CC[C@@H](C(C)C)C1: 0.002